Computed electron affinities of radicals (isolated molecules, 298.15 K, ±1.8 kJ/mol):

radical	anion	electron affinity (kJ/mol)
O=C[C]1C2CC12	O=C[C-]1C2CC12	126
[O]CC1C2CC12	[O-]CC1C2CC12	189
[O]CC1C2C(C3CO3)C12	[O-]CC1C2C(C3CO3)C12	206